# Enthalpies of isomers (calculated, gas phase, 298.15 K, from a machine-learned potential, ±1.1 kJ/mol)

## C8H9NO

{"isomer": "Nc1ccc(/C=C\\O)cc1", "relative_enthalpy_kj_per_mol": 0}
{"isomer": "Nc1ccc(/C=C/O)cc1", "relative_enthalpy_kj_per_mol": 4}

## C4H6BrNO

{"isomer": "CC(=O)CC(=N)Br", "relative_enthalpy_kj_per_mol": 0}
{"isomer": "C=C/C(CBr)=N/O", "relative_enthalpy_kj_per_mol": 176}